**Calculated deprotonation enthalpies (gas phase, 298.15 K, ±0.5 kcal/mol)**

N#CC(CC(F)F)[N+](=O)[O-]

ion formed	atom	deprotonation enthalpy (kcal/mol)
N#C[C-](CC(F)F)[N+](=O)[O-]	C	318.1

C[Si](C)(C)N1CNCC(OC(F)(F)F)(OC(F)(F)F)C1

ion formed	atom	deprotonation enthalpy (kcal/mol)
C[Si](C)(C)N1C[N-]CC(OC(F)(F)F)(OC(F)(F)F)C1	N	367.1

COCS(=O)(=O)NCC#N

ion formed	atom	deprotonation enthalpy (kcal/mol)
COCS(=O)(=O)[N-]CC#N	N	331.7
COCS(=O)(=O)N[CH-]C#N	C	351.1
CO[CH-]S(=O)(=O)NCC#N	C	358.9

CC(=O)CC(O)CN(C)C

ion formed	atom	deprotonation enthalpy (kcal/mol)
[CH2-]C(=O)CC(O)CN(C)C	C	356.9
CC(=O)[CH-]C(O)CN(C)C	C	357.8
CC(=O)CC([O-])CN(C)C	O	363.4

C#CCCC(O)(OC)C1CO1

ion formed	atom	deprotonation enthalpy (kcal/mol)
C#CCCC([O-])(OC)C1CO1	O	354.9
[C-]#CCCC(O)(OC)C1CO1	C	369.1

C=CC1CC(C(=O)OC)C(=O)O1

ion formed	atom	deprotonation enthalpy (kcal/mol)
C=CC1C[C-](C(=O)OC)C(=O)O1	C	342.8

C=CCNC(=O)C(N)CC

ion formed	atom	deprotonation enthalpy (kcal/mol)
C=CC[N-]C(=O)C(N)CC	N	354.1
C=CCNC(=O)[C-](N)CC	C	374.9
C=CCNC(=O)C([NH-])CC	N	375.9

NC(=O)N1CCC(O)CC1=O

ion formed	atom	deprotonation enthalpy (kcal/mol)
NC(=O)N1CCC(O)[CH-]C1=O	C	348.6
[NH-]C(=O)N1CCC(O)CC1=O	N	358.5
NC(=O)N1CCC([O-])CC1=O	O	359.7